## Computed acidities (isolated molecules, 298.15 K, machine-learned potential, ±3 kJ/mol)

### C=C(C#N)c1cncc2nc(CO)ccc12

ion formed: atom | deprotonation enthalpy (kJ/mol)
- C=C(C#N)c1cncc2nc(C[O-])ccc12: O | 1509

### C=C(C(=O)Nc1ccno1)c1cccc(Cl)c1

- C=C(C(=O)[N-]c1ccno1)c1cccc(Cl)c1: N | 1380

### C=C(C(C)=O)C1CCC1

- C=C(C([CH2-])=O)C1CCC1: C | 1521